# Calculated electron affinities of radicals (gas phase, 298.15 K, from a machine-learned potential, ±0.02 eV)

| radical | anion | electron affinity (eV) |
| --- | --- | --- |
| [NH]CC1CCC(=O)C(C(F)(F)F)C1 | [NH-]CC1CCC(=O)C(C(F)(F)F)C1 | 1.287 |
| NC(=O)[CH]C=CCC=O | NC(=O)[CH-]C=CCC=O | 1.890 |
| C=CCOC(=O)[CH]Cl | C=CCOC(=O)[CH-]Cl | 1.991 |
| NCC1C[CH]C(=O)C(C(F)(F)F)C1 | NCC1C[CH-]C(=O)C(C(F)(F)F)C1 | 2.104 |
| CCc1cccc2ccc(C[O])cc12 | CCc1cccc2ccc(C[O-])cc12 | 2.292 |
| [CH2]S(=O)(=O)c1cscc1Cc1ccccc1 | [CH2-]S(=O)(=O)c1cscc1Cc1ccccc1 | 2.430 |
| NC(=O)CC=C[CH]C=O | NC(=O)CC=C[CH-]C=O | 2.430 |
| NCC1CCC(=O)[C](C(F)(F)F)C1 | NCC1CCC(=O)[C-](C(F)(F)F)C1 | 2.514 |
| [NH]C(=O)CC=CCC=O | [NH-]C(=O)CC=CCC=O | 3.116 |